Relaxed molecules, computed positions (Å). Atoms in the order of the SMILES, hydrogens last

18
C5H7F2NO3
N 2.02 -0.87 0.33
C 1.59 -0.98 1.60
O 2.31 -1.09 2.57
C 0.08 -0.99 1.80
O -0.67 -0.77 0.60
C -0.92 0.52 0.30
O -0.57 1.46 0.96
C -1.63 0.64 -1.02
C -0.67 1.18 -2.05
F 0.37 0.30 -2.20
F -1.28 1.28 -3.25
H 1.40 -0.78 -0.45
H 3.02 -0.85 0.17
H -0.20 -1.97 2.16
H -0.16 -0.23 2.55
H -2.01 -0.32 -1.37
H -2.45 1.34 -0.91
H -0.24 2.14 -1.78

SMILES: NC(=O)COC(=O)CC(F)F


27
C11H11F2NO2
N 2.57 0.04 3.64
C 2.16 -0.22 2.33
C 2.41 0.68 1.30
C 1.94 0.44 0.02
C 1.21 -0.71 -0.28
C 0.66 -0.96 -1.66
C -0.84 -0.82 -1.64
O -1.57 -1.81 -1.73
C -1.40 0.52 -1.47
C -2.73 0.68 -1.42
O -3.62 -0.29 -1.50
C -3.40 2.02 -1.26
F -2.48 2.99 -1.02
F -4.04 2.35 -2.40
C 0.95 -1.61 0.76
C 1.42 -1.37 2.04
H 3.38 0.64 3.70
H 2.67 -0.78 4.22
H 2.98 1.58 1.51
H 2.16 1.16 -0.76
H 1.08 -0.24 -2.36
H 0.89 -1.97 -2.00
H -0.75 1.37 -1.37
H -3.09 -1.12 -1.61
H -4.13 2.02 -0.45
H 0.38 -2.50 0.55
H 1.21 -2.08 2.83

SMILES: Nc1ccc(CC(=O)/C=C(\O)C(F)F)cc1